**Reaction enthalpies from bond strengths (computed, gas phase, 298.15 K, bond dissociation enthalpies in kJ/mol, ±2 kJ/mol)**

FC(F)C1OCOO1 + hydrogen chloride, Cl -> FC(Cl)C1OCOO1 + hydrogen fluoride, F: ΔH 7.8 kJ/mol
  broken: C-F in FC(F)C1OCOO1 500.6, Cl-H in hydrogen chloride, Cl 431.1
  formed: C-Cl in FC(Cl)C1OCOO1 353.6, F-H in hydrogen fluoride, F 570.3

N#CCC1OCOO1 + hydrogen peroxide, OO -> N#CO + OCC1OCOO1: ΔH -181.3 kJ/mol
  broken: C-C in N#CCC1OCOO1 502.6, O-O in hydrogen peroxide, OO 209.5
  formed: C-O in N#CO 491.9, C-O in OCC1OCOO1 401.5